Computed isomers of C10H17F3N2OS (isolated molecules, 298.15 K, ±0.3 kcal/mol)

| isomer | enthalpy above the lowest of these (kcal/mol) |
| --- | --- |
| CN[C@@]1(C(F)F)CCO[C@@]2(F)CNCSC[C@@H]21 | 0.0 |
| CN[C@@]1(C(F)F)CCO[C@]2(F)CNCSC[C@H]21 | 1.8 |
| CN[C@@]1(C(F)F)CCO[C@@]2(F)CNCSC[C@H]21 | 2.0 |
| CN[C@@]1(C(F)F)CCO[C@]2(F)CNCSC[C@@H]21 | 3.7 |